Calculated heats of reaction (isolated molecules, 298.15 K, from a machine-learned potential, ±3 kJ/mol):

reaction	type	ΔH (kJ/mol)	Gibbs energy of reaction (kJ/mol)
CC(C)(C)CCCc1nnco1 + ClCl → CC(C)(C)CCC(Cl)c1nnco1 + Cl	chlorination of a saturated carbon	-113.1	-110.6
CC(C)(C)CCCc1nnco1 + C → CCCC(C)(C)C + Cc1nnco1	exchange of groups with methane	11.9	-0.2
O=C=CC=Cc1ccncc1 + O → O=C=CCC(O)c1ccncc1	addition of water to the C=C bond	-14.5	33.5
O=C=CC=Cc1ccncc1 + C=C → O=C1C=CC(c2ccncc2)CC1	Diels-Alder reaction with ethylene	-184.8	-125.0